Binding of pairs of molecules (calculated, isolated molecules, best geometry found, against the relaxed molecules far apart, ±0.1 kcal/mol):

pair	binding energy (kcal/mol)
C=C(C)CCO with c1cc[nH]c1 (pyrrole)	4.9
CP(C)CO with CNC (dimethylamine)	9.3
CO[SiH2]C=O with O=c1cc[nH]c(=O)[nH]1 (uracil)	9.9
NC(=O)C[P@@H]O with O=c1cc[nH]c(=O)[nH]1 (uracil)	14.0